Tautomeric equilibria, computed (gas phase, 298.15 K, from a machine-learned potential, ±0.5 kcal/mol)

tautomer A	tautomer B	ΔH (A to B) (kcal/mol)	ΔG (A to B) (kcal/mol)
O=[N+]([O-])Cc1ccc([N+](=O)[O-])cc1	O=[N+]([O-])c1ccc(C=[N+]([O-])O)cc1	6.4	6.7
O=[N+]([O-])Cc1ccco1	[O-][N+](O)=Cc1ccco1	8.5	9.0
O=[N+]([O-])Cc1ccncc1	[O-][N+](O)=Cc1ccncc1	6.7	7.0
C#CC1CCCC(C(=O)O)N1	C#CC1CCCC(=C(O)O)N1	21.2	20.8
C#CC1CCCC(NC(C)=O)N1	C#CC1CCCC(N=C(C)O)N1	10.0	11.4
C#CC1CCCC(NC(C)=O)N1	C#CC1CCCC(NC(=C)O)N1	23.4	24.8
C=CC1CCCC(C(=O)OC)N1	C=CC1CCCC(=C(O)OC)N1	24.0	23.8
C=CC1CCCC(C(C)=O)N1	C=CC1CCCC(C(=C)O)N1	9.7	10.5
C=CC1CCCC(C(C)=O)N1	C=CC1CCCC(=C(C)O)N1	9.0	8.0
C=CC1CCCC(C=O)N1	C=CC1CCCC(=CO)N1	5.1	4.5
C=CC1CCCC(OC(C)=O)N1	C=CC1CCCC(OC(=C)O)N1	26.8	28.3
CC(=O)C1CCCC(C#N)N1	CC(O)=C1CCCC(C#N)N1	7.5	7.4
CC(=O)C1CCCC(C#N)N1	C=C(O)C1CCCC(C#N)N1	8.9	9.7
CC(=O)C1CCCC(C(C)(C)C)N1	C=C(O)C1CCCC(C(C)(C)C)N1	9.6	10.1
CC(=O)C1CCCC(C(C)(C)C)N1	CC(O)=C1CCCC(C(C)(C)C)N1	9.0	8.4